Computed bond dissociation enthalpy by substituent (isolated molecules, 298.15 K, from a machine-learned potential, ±1.9 kJ/mol)

substituent	molecule	product	bond dissociation enthalpy (kJ/mol)
vinyl	C=CCCCCO	C=C[CH]CCCO + [H]	353.2
formyl	O=CCCCCO	O=C[CH]CCCO + [H]	365.8
phenyl	OCCCCc1ccccc1	OCCC[CH]c1ccccc1 + [H]	368.1
ethynyl	C#CCCCCO	C#C[CH]CCCO + [H]	369.9
acetyl	CC(=O)CCCCO	CC(=O)[CH]CCCO + [H]	378.5
methoxycarbonyl	COC(=O)CCCCO	COC(=O)[CH]CCCO + [H]	379.2
methylthio	CSCCCCO	CS[CH]CCCO + [H]	384.2
cyano	N#CCCCCO	N#C[CH]CCCO + [H]	387.6
amino	NCCCCO	N[CH]CCCO + [H]	391.2
acetamido	CC(=O)NCCCCO	CC(=O)N[CH]CCCO + [H]	393.1
dimethylamino	CN(C)CCCCO	CN(C)[CH]CCCO + [H]	400.0
benzyl	OCCCCCc1ccccc1	OCCC[CH]Cc1ccccc1 + [H]	403.7
nitro	O=[N+]([O-])CCCCO	O=[N+]([O-])[CH]CCCO + [H]	404.8
chloro	OCCCCCl	OCCC[CH]Cl + [H]	407.5
acetoxy	CC(=O)OCCCCO	CC(=O)O[CH]CCCO + [H]	407.6
hydroxymethyl	OCCCCCO	OC[CH]CCCO + [H]	410.3
methyl	CCCCCO	C[CH]CCCO + [H]	412.2
bromo	OCCCCBr	OCCC[CH]Br + [H]	412.8
methylsulfonyl	CS(=O)(=O)CCCCO	CS(=O)(=O)[CH]CCCO + [H]	415.4
trifluoromethyl	OCCCCC(F)(F)F	OCCC[CH]C(F)(F)F + [H]	426.9

substituent	molecule	product	bond dissociation enthalpy (kJ/mol)
hydroxymethyl	O=CCC(O)CCO	O=CC[CH]CCO + [OH]	401.9
mercapto	O=CCC(O)CS	O=CC[CH]CS + [OH]	403.2
trifluoromethyl	O=CCC(O)CC(F)(F)F	O=CC[CH]CC(F)(F)F + [OH]	404.3
methylsulfonyl	CS(=O)(=O)CC(O)CC=O	CS(=O)(=O)C[CH]CC=O + [OH]	404.5
acetoxy	CC(=O)OCC(O)CC=O	CC(=O)OC[CH]CC=O + [OH]	404.8
carbamoyl	NC(=O)CC(O)CC=O	NC(=O)C[CH]CC=O + [OH]	407.3
ethyl	CCCC(O)CC=O	CCC[CH]CC=O + [OH]	407.3
formyl	O=CCC(O)CC=O	O=CC[CH]CC=O + [OH]	407.5
H	CC(O)CC=O	C[CH]CC=O + [OH]	407.5
aminomethyl	NCCC(O)CC=O	NCC[CH]CC=O + [OH]	407.7
isopropyl	CC(C)CC(O)CC=O	CC(C)C[CH]CC=O + [OH]	407.9
phenyl	O=CCC(O)Cc1ccccc1	O=CC[CH]Cc1ccccc1 + [OH]	408.1
hydroxy	O=CCC(O)CO	O=CC[CH]CO + [OH]	408.2
cyclopropyl	O=CCC(O)CC1CC1	O=CC[CH]CC1CC1 + [OH]	408.6
methoxy	COCC(O)CC=O	COC[CH]CC=O + [OH]	408.6
carboxy	O=CCC(O)CC(=O)O	O=CC[CH]CC(=O)O + [OH]	409.4
vinyl	C=CCC(O)CC=O	C=CC[CH]CC=O + [OH]	410.0
methoxycarbonyl	COC(=O)CC(O)CC=O	COC(=O)C[CH]CC=O + [OH]	411.1
ethynyl	C#CCC(O)CC=O	C#CC[CH]CC=O + [OH]	412.4
amino	NCC(O)CC=O	NC[CH]CC=O + [OH]	414.9